Computed bond dissociation enthalpies (isolated molecules, 298.15 K, ±0.5 kcal/mol)

COC(C)CCOC(C)=O:

bond: radicals formed | bond dissociation enthalpy (kcal/mol)
- C-O: [CH3] + CC(=O)OCCC(C)[O] | 83.9
- C-O: C[O] + C[CH]CCOC(C)=O | 87.0
- C-C: CO[CH]CCOC(C)=O + [CH3] | 86.6
- C-C: C[CH]OC + [CH2]COC(C)=O | 87.0
- C-C: [CH2]C(C)OC + [CH2]OC(C)=O | 91.3
- C-O: [CH2]CC(C)OC + CC([O])=O | 89.8
- C-O: COC(C)CC[O] + C[C]=O | 99.6
- C-C: COC(C)CCO[C]=O + [CH3] | 93.7
- C-H: [CH2]OC(C)CCOC(C)=O + [H] | 95.7
- C-H: CO[C](C)CCOC(C)=O + [H] | 95.0
- C-H: [CH2]C(CCOC(C)=O)OC + [H] | 102.2
- C-H: COC(C)[CH]COC(C)=O + [H] | 100.5
- C-H: COC(C)C[CH]OC(C)=O + [H] | 98.6
- C-H: [CH2]C(=O)OCCC(C)OC + [H] | 98.5

NCc1ccc(O)nn1:

- C-N: [NH2] + [CH2]c1ccc(O)nn1 | 75.6
- C-C: [CH2]N + Oc1cc[c]nn1 | 94.8
- C-O: NCc1cc[c]nn1 + [OH] | 115.5
- N-H: [NH]Cc1ccc(O)nn1 + [H] | 99.9
- C-H: N[CH]c1ccc(O)nn1 + [H] | 77.6
- C-H: NCc1[c]cc(O)nn1 + [H] | 111.9
- C-H: NCc1c[c]c(O)nn1 + [H] | 112.8
- O-H: NCc1ccc([O])nn1 + [H] | 98.4

C=C(C)C1=CCCC1CCO:

- C-C: C=[C]C1=CCCC1CCO + [CH3] | 93.2
- C-C: C=[C]C + OCCC1[C]=CCC1 | 117.3
- C-C: C=C(C)C1=CCC[CH]1 + [CH2]CO | 76.9
- C-C: [CH2]C1CCC=C1C(=C)C + [CH2]O | 87.1
- C-O: [CH2]CC1CCC=C1C(=C)C + [OH] | 94.1
- C-H: [CH]=C(C)C1=CCCC1CCO + [H] | 112.5
- C-H: [CH2]C(=C)C1=CCCC1CCO + [H] | 90.9
- C-H: C=C(C)C1=[C]CCC1CCO + [H] | 113.4
- C-H: C=C(C)C1=C[CH]CC1CCO + [H] | 79.7
- C-H: C=C(C)C1=CC[CH]C1CCO + [H] | 98.1
- C-H: C=C(C)C1=CCC[C]1CCO + [H] | 87.1
- C-H: C=C(C)C1=CCCC1[CH]CO + [H] | 98.7
- C-H: C=C(C)C1=CCCC1C[CH]O + [H] | 94.8
- O-H: C=C(C)C1=CCCC1CC[O] + [H] | 104.7